Bond dissociation enthalpy by substituent (calculated, isolated molecules, 298.15 K, machine-learned potential, ±0.6 kcal/mol)

| substituent | molecule | product | bond dissociation enthalpy (kcal/mol) |
| --- | --- | --- | --- |
| acetyl | CC(=O)CC(=O)Nc1cccc(S)c1 | CC(=O)CC(=O)[N]c1cccc(S)c1 + [H] | 100.3 |
| aminomethyl | NCCC(=O)Nc1cccc(S)c1 | NCCC(=O)[N]c1cccc(S)c1 + [H] | 99.8 |
| dimethylamino | CN(C)CC(=O)Nc1cccc(S)c1 | CN(C)CC(=O)[N]c1cccc(S)c1 + [H] | 101.9 |
| carboxy | O=C(O)CC(=O)Nc1cccc(S)c1 | O=C(O)CC(=O)[N]c1cccc(S)c1 + [H] | 100.3 |
| ethyl | CCCC(=O)Nc1cccc(S)c1 | CCCC(=O)[N]c1cccc(S)c1 + [H] | 96.9 |
| mercapto | O=C(CS)Nc1cccc(S)c1 | O=C(CS)[N]c1cccc(S)c1 + [H] | 99.4 |
| hydroxymethyl | O=C(CCO)Nc1cccc(S)c1 | O=C(CCO)[N]c1cccc(S)c1 + [H] | 97.0 |
| carbamoyl | NC(=O)CC(=O)Nc1cccc(S)c1 | NC(=O)CC(=O)[N]c1cccc(S)c1 + [H] | 99.2 |